(CaS)8 clusters (from a machine-learned potential, ±0.5 kcal/mol), calculated

{"isomer": "A", "shape": "long", "neighbours per atom": "3.5", "relative energy (kcal/mol)": "0"}
{"isomer": "B", "shape": "compact", "neighbours per atom": "3.5", "relative energy (kcal/mol)": "16"}
{"isomer": "C", "shape": "compact", "neighbours per atom": "3.2", "relative energy (kcal/mol)": "21"}
{"isomer": "D", "shape": "compact", "neighbours per atom": "3.4", "relative energy (kcal/mol)": "30"}
{"isomer": "E", "shape": "compact", "neighbours per atom": "3.4", "relative energy (kcal/mol)": "32"}
{"isomer": "F", "shape": "compact", "neighbours per atom": "3.0", "relative energy (kcal/mol)": "34"}
{"isomer": "G", "shape": "compact", "neighbours per atom": "3.6", "relative energy (kcal/mol)": "35"}

Isomer A (Å):
16
Ca8S8
S      -2.703      3.863     -0.698
Ca      3.399     -1.318     -1.314
Ca     -3.862      2.045      0.809
Ca      3.162     -2.161      2.036
Ca      2.503      1.261      1.062
S       1.137     -0.569      2.652
S       4.643     -0.371      0.802
Ca      0.119     -1.444      0.215
Ca     -1.634      4.574      1.597
Ca     -0.653      2.108     -0.862
S       1.419      0.441     -1.366
S       2.098     -3.260     -0.105
S      -2.082      0.116      0.452
S      -2.973      2.907      3.130
Ca     -0.906      1.210      2.723
S       0.590      3.147      1.400

Neighbours:
Ca: 4 with 3 S, 4 with 4 S
S: 4 with 3 Ca, 4 with 4 Ca

Isomer B (Å):
Ca (1.67, 3.04, 0.72); S (1.52, -1.50, 1.16); S (-3.99, 1.11, -1.89); Ca (0.75, -0.01, -1.26); S (-0.78, 1.95, 0.37); S (-2.14, -1.13, 2.62); Ca (-2.87, 0.01, 0.31); Ca (3.48, 0.22, 1.37); S (-1.51, -1.90, -1.22); Ca (-1.85, 2.59, -2.03); Ca (-0.76, -2.77, 1.13); Ca (0.07, 0.40, 2.61); Ca (-2.45, -0.55, -3.26); S (-0.41, 1.05, -3.54); S (2.26, 1.92, 3.00); S (3.03, 1.50, -0.85)

Neighbours:
Ca: 5 with 3 S, 2 with 4 S, 1 with 5 S
S: 5 with 3 Ca, 2 with 4 Ca, 1 with 5 Ca

Isomer C (Å):
S (0.06, -1.95, 3.70); Ca (-1.72, 0.06, 3.58); Ca (1.81, -0.00, 3.46); S (0.05, 2.00, 3.77); Ca (-0.95, -2.52, 1.35); S (-2.92, -0.76, 1.39); S (2.87, 0.91, 1.23); S (-0.01, -1.94, -1.05); Ca (1.80, 0.15, -1.11); Ca (0.91, 2.67, 1.39); Ca (-2.00, 0.10, -0.98); S (-0.19, 2.19, -0.97); Ca (-0.15, -1.55, -3.68); S (-2.17, 0.13, -3.69); S (1.78, 0.23, -3.83); Ca (-0.23, 1.90, -3.61)

Neighbours:
Ca: 6 with 3 S, 2 with 4 S
S: 6 with 3 Ca, 2 with 4 Ca

---

(LiCl)6 clusters (±0.5 kcal/mol)

isomer  shape    neighbours per atom  relative energy (kcal/mol)
A       compact  3.0                  0
B       compact  3.3                  2
C       long     3.0                  15

Isomer A (Å):
atom,x,y,z
Cl,-0.415,2.521,-1.422
Li,1.569,1.661,-0.727
Cl,0.227,-2.261,1.040
Li,-0.808,2.087,0.833
Li,-1.757,-1.398,0.348
Li,0.617,-1.824,-1.215
Cl,2.399,-0.419,-1.105
Cl,1.288,1.643,1.586
Cl,-2.588,0.682,0.727
Cl,-1.483,-1.383,-1.965
Li,-1.898,0.801,-1.495
Li,1.709,-0.541,1.117

Neighbours:
Cl: 6 with 3 Li
Li: 6 with 3 Cl

Isomer B (Å):
Cl -1.672 -0.894 1.451
Cl 1.617 -1.966 0.646
Cl 2.863 -0.554 -2.364
Cl -0.426 0.523 -1.559
Li -0.528 -2.742 0.756
Li -1.972 -0.977 -0.808
Cl 2.260 1.525 0.534
Li 0.339 0.176 0.803
Li 1.718 1.293 -1.671
Li 3.164 -0.466 -0.105
Li 0.852 -1.620 -1.718
Cl -1.069 -2.970 -1.450

Neighbours:
Cl: 4 with 3 Li, 2 with 4 Li
Li: 4 with 3 Cl, 2 with 4 Cl

Isomer C (Å):
Li 2.614 -0.805 1.518
Cl 0.413 -1.671 1.438
Li -0.141 0.381 2.273
Cl 2.361 1.459 1.731
Li 0.820 3.167 1.360
Cl -1.246 2.224 1.405
Cl 3.718 -2.440 2.545
Li -0.890 2.871 3.578
Cl 0.021 0.985 4.523
Li 1.834 2.199 3.871
Cl 0.939 4.254 3.378
Li 1.671 -3.111 2.559

Neighbours:
Cl: 4 with 3 Li, 1 with 4 Li, 1 with 2 Li
Li: 4 with 3 Cl, 1 with 4 Cl, 1 with 2 Cl

---

(NaH)6 clusters (machine-learned potential, ±0.05 eV)

isomer  shape    neighbours per atom  relative energy (eV)
A       compact  3.0                  0.0
B       compact  2.7                  0.0
C       compact  3.0                  0.1
D       long     2.7                  0.6
E       long     2.7                  0.7
F       compact  2.7                  0.7

Isomer A (Å):
H (1.33, 2.11, 0.99); H (2.00, 0.45, -1.66); H (-1.74, -0.06, 1.55); Na (-2.22, 0.18, -0.53); Na (0.73, 2.26, -1.07); H (-1.05, 1.38, -1.88); H (1.30, -1.00, 1.77); H (-1.08, -1.72, -1.10); Na (2.47, 0.21, 0.43); Na (-0.49, -1.88, 0.96); Na (0.18, -0.49, -2.33); Na (0.07, 0.87, 2.22)

Neighbours:
H: 6 with 3 Na
Na: 6 with 3 H

Isomer B (Å):
H 1.744 0.240 -2.321
Na 2.829 0.024 -0.422
H -1.016 -0.299 -0.750
Na 0.021 2.600 1.598
Na 0.314 1.649 -1.386
Na -2.255 1.095 0.344
H 1.594 1.429 0.672
H -1.133 2.886 -0.250
H 1.701 -1.764 0.180
H -1.170 0.874 2.246
Na 0.545 -1.483 -1.669
Na 0.266 -0.526 1.316

Neighbours:
H: 4 with 3 Na, 2 with 2 Na
Na: 4 with 3 H, 2 with 2 H

Isomer C (Å):
H (2.36, 0.51, 0.22); Na (1.78, 1.31, 2.24); H (-2.74, 1.84, 1.00); H (-0.36, 2.17, -1.09); Na (0.49, -0.59, 0.18); H (1.24, 3.26, 1.44); Na (-2.17, 1.02, -1.01); Na (-0.88, 2.95, 1.05); Na (-2.08, -0.06, 1.83); Na (1.70, 2.41, -0.59); H (-1.63, -0.92, -0.21); H (-0.02, 0.17, 2.32)

Neighbours:
H: 6 with 3 Na
Na: 6 with 3 H